Bond dissociation enthalpies of C#CSc1cncnc1SC, calculated (isolated molecules, 298.15 K, machine-learned potential, ±0.5 kcal/mol)

bond	radicals formed	bond dissociation enthalpy (kcal/mol)
C-S	[C]#C + CSc1ncncc1[S]	98.3
C-S	C#C[S] + CSc1[c]cncn1	77.4
C-S	C#CSc1[c]ncnc1 + C[S]	86.1
C-S	C#CSc1cncnc1[S] + methyl radical, [CH3]	77.1
C-H	[C]#CSc1cncnc1SC + hydrogen atom, [H]	123.5
C-H	C#CSc1[c]ncnc1SC + hydrogen atom, [H]	108.3
C-H	C#CSc1cn[c]nc1SC + hydrogen atom, [H]	108.8
C-H	C#CSc1cncnc1S[CH2] + hydrogen atom, [H]	95.5